## Isomers of C12H15ClO, calculated (isolated molecules, 298.15 K, ±0.2 kcal/mol)

isomer	ΔH relative to the lowest isomer listed (kcal/mol)
COc1ccc([C@@H]2CC[C@@H](Cl)C2)cc1	0.1
COc1ccc([C@@H]2CC[C@H](Cl)C2)cc1	0.0